Computed bond dissociation enthalpy by substituent (gas phase, 298.15 K, from a machine-learned potential, ±0.6 kcal/mol)

substituent,molecule,product,bond dissociation enthalpy (kcal/mol)
H,NCc1ccc2ccoc2c1,NCc1ccc2[c]coc2c1 + [H],120.1
hydroxymethyl,NCc1ccc2cc(CO)oc2c1,NCc1ccc2[c]c(CO)oc2c1 + [H],120.1
mercapto,NCc1ccc2cc(S)oc2c1,NCc1ccc2[c]c(S)oc2c1 + [H],120.4
acetyl,CC(=O)c1cc2ccc(CN)cc2o1,CC(=O)c1[c]c2ccc(CN)cc2o1 + [H],120.9
acetamido,CC(=O)Nc1cc2ccc(CN)cc2o1,CC(=O)Nc1[c]c2ccc(CN)cc2o1 + [H],121.6